## Tautomers, computed (gas phase, 298.15 K, ±0.3 to 0.9 kcal/mol)

tautomer A,tautomer B,ΔH (A to B) (kcal/mol),ΔG (A to B) (kcal/mol)
O=[N+]([O-])C(O)S,[O-][N+](O)=C(O)S,9.9,9.5
c1cncc(CNc2ccc3c4c(ncc3c2)NCC4)c1,C1=c2cc(NCc3cccnc3)ccc2=C2CCN=C2N1,19.2,18.0
C=CC1C=C(C(N)=O)C1,C=CC1C=C(C(=N)O)C1,10.0,11.4
Sc1cc(Cl)ccn1,S=c1cc(Cl)cc[nH]1,1.7,2.1